Vibrations of CP(C)CCCCCO, C7H17OP, calculated (gas phase, harmonic)

Harmonic vibrations (cm^-1): 31, 48, 79, 105, 109, 160, 192, 199, 208, 227, 261, 274, 292, 356, 386, 526, 681, 722, 731, 747, 762, 820, 843, 886, 897, 914, 962, 967, 1042, 1059, 1074, 1097, 1112, 1125, 1208, 1244, 1276, 1309, 1314, 1329, 1332, 1338, 1379, 1388, 1414, 1422, 1460, 1468, 1471, 1477, 1482, 1484, 1494, 1513, 1517, 3003, 3006, 3017, 3020, 3021, 3023, 3026, 3048, 3051, 3066, 3086, 3095, 3109, 3109, 3125, 3126, 3844
Zero-point energy: 610.0 kJ/mol
Entropy at 298.15 K (vibrations below 60 cm^-1 counted as 60): 471.3 J/(mol K)
Rotational constants (GHz): 3.746, 0.393, 0.372